# Calculated isomers (gas phase, 298.15 K)

## C8H15N3OS (±0.01 eV)

isomer	relative enthalpy (eV)
O/N=C\[C@]12CCSCN[C@@H]1CCN2	0.055
O/N=C\[C@]12CCSCN[C@H]1CCN2	0.123
O/N=C/[C@]12CCSCN[C@@H]1CCN2	0.053
O/N=C/[C@]12CCSCN[C@H]1CCN2	0.000

## C4H6BF3O3 (±0.009 eV)

isomer	relative enthalpy (eV)
C/C(=C\OC(F)(F)F)B(O)O	0.012
C/C(=C/OC(F)(F)F)B(O)O	0.000

## C11H14O4 (±0.03 eV)

isomer	relative enthalpy (eV)
Cc1ccc(COC(=O)OCCO)cc1	0.000
COCOC(=O)OCc1ccc(C)cc1	0.298